Calculated positions (Å), displacements from the relaxed shape (Å), forces (kcal/mol/Å, ±0.2) and work on the way back, half of force times distance (kcal/mol), distorted molecules. Atoms in the order of the SMILES, hydrogens last

CC(C)(C)C#CC[N+](=O)[O-]

atom,x (Å),y (Å),z (Å),dx (Å),dy (Å),dz (Å),Fx (kcal/mol/Å),Fy (kcal/mol/Å),Fz (kcal/mol/Å),work (kcal/mol)
C1,-0.327,2.200,-0.371,0.054,-0.009,0.032,-39.4,13.7,-51.2,1.9
C2,-0.342,0.700,-0.803,0.007,-0.044,0.045,-50.4,74.3,-58.1,3.1
C3,0.382,0.618,-2.130,-0.026,0.000,0.043,-19.4,-35.6,-52.1,0.9
C4,-1.835,0.240,-1.011,-0.057,0.020,0.001,102.6,-21.4,-62.2,3.2
C5,0.371,-0.012,0.146,0.037,0.046,-0.031,5.5,-35.9,33.3,1.2
C6,0.865,-0.692,0.998,-0.023,0.027,-0.021,25.1,-22.7,34.3,1.0
C7,1.549,-1.498,2.035,0.010,0.026,-0.002,-5.7,-28.3,-43.3,0.4
N8,0.530,-2.494,2.645,-0.017,0.006,0.023,33.0,13.8,-34.7,0.6
O9,-0.058,-2.030,3.594,0.021,0.101,-0.006,-16.5,-18.1,9.7,1.1
O10,0.421,-3.586,2.080,-0.016,-0.009,0.016,-7.4,20.3,23.2,-0.2
H11,-0.909,2.302,0.520,0.006,-0.013,-0.019,2.4,4.7,21.0,0.2
H12,0.684,2.593,-0.308,0.055,-0.003,-0.035,-1.8,0.6,5.5,0.1
H13,-0.937,2.831,-1.154,-0.051,0.022,0.006,30.7,-27.0,27.6,1.0
H14,1.389,0.937,-1.992,-0.042,-0.040,0.079,20.7,0.3,-1.5,0.5
H15,0.352,-0.493,-2.469,-0.086,-0.074,0.034,7.4,42.6,7.7,1.8
H16,-0.043,1.251,-2.993,0.049,0.040,-0.054,5.8,-20.5,35.7,1.2
H17,-2.309,0.274,-0.159,0.019,-0.023,-0.083,-63.8,8.8,101.4,4.9
H18,-2.296,0.772,-1.788,0.001,-0.036,-0.018,-12.7,24.6,-19.9,0.3
H19,-1.783,-0.780,-1.329,-0.009,0.044,-0.005,-2.5,-17.9,-3.9,0.4
H20,1.915,-0.921,2.842,0.027,0.000,-0.028,4.9,13.5,17.5,0.2
H21,2.369,-2.107,1.579,0.027,0.021,-0.046,-18.3,10.2,9.9,0.4

Sum of the work: 24.2 kcal/mol. Energy above the relaxed shape: 23.7 kcal/mol

N#CCC(=O)Cc1ccncc1

atom,x (Å),y (Å),z (Å),dx (Å),dy (Å),dz (Å),Fx (kcal/mol/Å),Fy (kcal/mol/Å),Fz (kcal/mol/Å),work (kcal/mol)
N1,-0.787,-1.988,-2.689,-0.009,-0.009,0.008,6.4,1.7,-47.4,0.2
C2,-0.906,-2.036,-1.557,0.000,-0.001,-0.007,-12.9,1.0,67.7,0.2
C3,-1.118,-2.038,-0.076,-0.027,0.012,0.026,35.5,-1.2,-30.6,0.9
C4,-1.833,-0.791,0.438,-0.017,0.015,0.013,23.2,2.0,-18.0,0.3
O5,-2.601,-0.921,1.338,0.008,-0.002,0.013,-20.1,4.6,19.5,0.0
C6,-1.426,0.558,-0.177,0.011,0.027,0.000,-28.3,-15.1,-7.2,0.4
C7,0.025,0.785,0.046,-0.001,-0.028,-0.015,4.2,20.3,27.8,0.5
C8,0.502,1.118,1.329,0.018,0.002,-0.012,-24.1,-0.6,8.9,0.3
C9,1.826,1.370,1.555,-0.015,0.031,0.019,18.1,-15.5,-36.0,0.7
N10,2.726,1.242,0.550,-0.026,-0.034,-0.011,3.3,16.8,21.9,0.4
C11,2.266,1.003,-0.666,-0.038,0.020,-0.005,49.8,-4.6,-4.2,1.0
C12,0.951,0.771,-0.956,-0.016,0.027,0.005,-16.8,-15.5,-40.0,0.2
H13,-0.089,-2.118,0.357,0.019,-0.030,-0.014,-19.1,5.5,-1.5,0.3
H14,-1.654,-2.929,0.187,0.001,-0.002,-0.015,-8.5,-6.0,6.1,0.0
H15,-2.066,1.313,0.313,-0.003,0.028,0.019,9.5,-5.5,-7.1,0.2
H16,-1.657,0.508,-1.268,-0.016,-0.004,-0.021,4.1,3.8,17.6,0.2
H17,-0.170,1.188,2.173,0.034,0.005,-0.001,-6.0,-0.5,-1.5,0.1
H18,2.224,1.611,2.517,0.008,0.031,-0.005,1.3,2.6,9.7,0.0
H19,3.081,0.940,-1.416,0.031,0.003,0.027,-21.6,0.5,6.0,0.3
H20,0.657,0.500,-1.976,-0.013,-0.005,-0.003,2.3,5.7,8.1,0.0

Sum of the work: 6.1 kcal/mol. Energy above the relaxed shape: 6.1 kcal/mol